## Conformers (computed, gas phase, atoms numbered as in the SMILES, hydrogens last, ±0.4 kJ/mol)

### CC#CCC[C@@H](Br)c1ccc(N)cc1

conformer: shape | relative energy (kJ/mol)
- 1: C3-C4-C5-C6 -59°; C4-C5-C6-Br7 176°; C5-C6-C8-C9 -59°; C10-C11-N12-H25 -27° | 0.0
- 2: C3-C4-C5-C6 58°; C4-C5-C6-Br7 63°; C5-C6-C8-C9 130°; C10-C11-N12-H25 156° | 1.4
- 3: C3-C4-C5-C6 -177°; C4-C5-C6-Br7 176°; C5-C6-C8-C9 128°; C10-C11-N12-H25 158° | 4.3
- 4: C3-C4-C5-C6 70°; C4-C5-C6-Br7 169°; C5-C6-C8-C9 119°; C10-C11-N12-H25 26° | 5.2
- 5: C3-C4-C5-C6 178°; C4-C5-C6-Br7 64°; C5-C6-C8-C9 133°; C10-C11-N12-H25 -26° | 5.6

### CC#CCC[C@@H](Br)c1ccncc1

- 1: C3-C4-C5-C6 -58°; C4-C5-C6-Br7 178°; C5-C6-C8-C9 114° | 0.0
- 2: C3-C4-C5-C6 58°; C4-C5-C6-Br7 65°; C5-C6-C8-C9 -60° | 1.0
- 3: C3-C4-C5-C6 -179°; C4-C5-C6-Br7 175°; C5-C6-C8-C9 123° | 5.5
- 4: C3-C4-C5-C6 70°; C4-C5-C6-Br7 168°; C5-C6-C8-C9 121° | 5.5
- 5: C3-C4-C5-C6 178°; C4-C5-C6-Br7 64°; C5-C6-C8-C9 119° | 5.5

### CC#CCC[C@@H](C)Br

- 1: C3-C4-C5-C6 -59°; C4-C5-C6-C7 174° | 0.0
- 2: C3-C4-C5-C6 56°; C4-C5-C6-C7 62° | 3.3
- 3: C3-C4-C5-C6 -177°; C4-C5-C6-C7 175° | 3.4
- 4: C3-C4-C5-C6 -178°; C4-C5-C6-C7 -57° | 6.6
- 5: C3-C4-C5-C6 175°; C4-C5-C6-C7 65° | 7.4

19
CC#CCC[C@@H](C)Br conformer 1, 0.0 kJ/mol
C -1.5313 3.1700 0.6311
C -0.6774 2.0172 0.9054
C 0.0249 1.0672 1.1516
C 0.8643 -0.1045 1.4040
C 1.1796 -0.8759 0.1224
C -0.0396 -1.3855 -0.6178
C 0.3027 -2.0182 -1.9477
Br -0.9781 -2.7134 0.4871
H -2.1904 3.3683 1.4740
H -2.1496 2.9924 -0.2468
H -0.9334 4.0611 0.4502
H 0.3614 -0.7642 2.1123
H 1.7988 0.2120 1.8681
H 1.7149 -0.2143 -0.5648
H 1.8386 -1.7146 0.3523
H -0.7696 -0.5881 -0.7340
H 0.9979 -2.8455 -1.8122
H 0.7739 -1.2708 -2.5884
H -0.5874 -2.3933 -2.4469

19
CC#CCC[C@@H](C)Br conformer 2, 3.3 kJ/mol
C 0.1000 1.8859 -2.9163
C 0.5644 1.0450 -1.8164
C 0.9608 0.3566 -0.9079
C 1.4091 -0.4573 0.2225
C 0.6588 -0.1302 1.5203
C -0.8451 -0.2760 1.3805
C -1.3048 -1.6772 1.0446
Br -1.6687 0.2765 3.0742
H 0.0880 1.3296 -3.8514
H 0.7522 2.7479 -3.0421
H -0.9079 2.2491 -2.7247
H 2.4739 -0.2890 0.3877
H 1.2973 -1.5141 -0.0236
H 0.8920 0.8912 1.8189
H 1.0100 -0.7934 2.3127
H -1.2276 0.4404 0.6585
H -0.9319 -2.3908 1.7787
H -0.9302 -1.9578 0.0592
H -2.3900 -1.7366 1.0245

19
CC#CCC[C@@H](C)Br conformer 3, 3.4 kJ/mol
C 4.1227 0.2697 0.4062
C 2.6776 0.4155 0.5580
C 1.4853 0.5432 0.6899
C 0.0351 0.6727 0.8233
C -0.7088 -0.1850 -0.1980
C -2.2149 -0.0268 -0.1564
C -2.9149 -0.7894 -1.2590
Br -2.9089 -0.6530 1.5728
H 4.6302 1.2058 0.6324
H 4.3764 -0.0151 -0.6131
H 4.5071 -0.4957 1.0778
H -0.2491 1.7198 0.6947
H -0.2675 0.3858 1.8306
H -0.3825 0.0977 -1.2028
H -0.4486 -1.2357 -0.0610
H -2.4908 1.0259 -0.1743
H -2.6733 -1.8495 -1.2016
H -2.5810 -0.4098 -2.2262
H -3.9942 -0.6761 -1.1934

19
CC#CCC[C@@H](C)Br conformer 4, 6.6 kJ/mol
C 0.8650 -2.7679 2.9033
C 0.5954 -1.6199 2.0418
C 0.3736 -0.6632 1.3412
C 0.1084 0.4713 0.4580
C 0.1261 0.0485 -1.0111
C -0.1011 1.1760 -2.0030
C -1.3908 1.9440 -1.8086
Br 1.4075 2.4365 -1.9450
H 1.4509 -2.4698 3.7708
H 1.4222 -3.5324 2.3650
H -0.0635 -3.2120 3.2576
H 0.8588 1.2462 0.6218
H -0.8593 0.9042 0.7153
H 1.0744 -0.4404 -1.2307
H -0.6625 -0.6911 -1.1772
H -0.0466 0.7787 -3.0129
H -1.3989 2.4730 -0.8581
H -2.2300 1.2454 -1.8249
H -1.5296 2.6727 -2.6034